**Computed geometry of O=S1(=O)CCC=C1CCO, C6H10O3S (isolated molecules, Å, at the energy minimum)**

20
O=S1(=O)CCC=C1CCO
H -1.7359 1.1020 2.3247
H 0.0257 2.4679 1.4296
H 1.2138 -2.0250 -0.8225
H 0.4435 -1.5340 -3.1410
H 1.0016 1.6485 2.6363
C 0.3711 1.4885 1.7634
C 1.0191 -0.9999 -1.1468
C 1.1414 0.8211 0.6532
H 1.9548 -0.5718 -1.5063
S -1.0701 -0.4307 0.6617
H -1.0790 0.5498 -2.0954
C 0.5528 -0.1903 0.0179
H -0.5670 -0.1084 2.9174
H 2.1193 1.1854 0.3674
C -0.8086 0.5787 2.1105
O -0.3916 0.2537 -2.7020
H -0.8759 -1.6230 -1.9771
O -1.3040 -1.8004 1.0125
O -2.0052 0.2250 -0.2206
C -0.0056 -1.0373 -2.2829

Rotational constants (GHz): 1.790, 1.041, 0.882